**Effects of one substituent (computed, isolated molecules, 298.15 K, from a machine-learned potential, ±0.02 eV)**

Addition of bromine to the C=C bond with BrBr:

substituent	molecule	product	reaction enthalpy (eV)
H	C=CCOC(=O)CC#CC	CC#CCC(=O)OCC(Br)CBr	-1.283
acetamido	C=CC(NC(C)=O)OC(=O)CC#CC	CC#CCC(=O)OC(NC(C)=O)C(Br)CBr	-1.263
formyl	C=CC(C=O)OC(=O)CC#CC	CC#CCC(=O)OC(C=O)C(Br)CBr	-1.250
hydroxymethyl	C=CC(CO)OC(=O)CC#CC	CC#CCC(=O)OC(CO)C(Br)CBr	-1.225
bromo	C=CC(Br)OC(=O)CC#CC	CC#CCC(=O)OC(Br)C(Br)CBr	-1.197
fluoro	C=CC(F)OC(=O)CC#CC	CC#CCC(=O)OC(F)C(Br)CBr	-1.191

Bond dissociation enthalpy:

substituent	molecule	product	bond dissociation enthalpy (eV)
isopropyl	C#CCC(=O)N(C)CC(C)C	C#CCC(=O)N([CH2])CC(C)C + [H]	4.027
benzyl	C#CCC(=O)N(C)CCc1ccccc1	C#CCC(=O)N([CH2])CCc1ccccc1 + [H]	4.028
hydroxymethyl	C#CCC(=O)N(C)CCO	C#CCC(=O)N([CH2])CCO + [H]	4.042
carbamoyl	C#CCC(=O)N(C)CC(N)=O	C#CCC(=O)N([CH2])CC(N)=O + [H]	4.066
methoxy	C#CCC(=O)N(C)COC	C#CCC(=O)N([CH2])COC + [H]	4.069
mercapto	C#CCC(=O)N(C)CS	C#CCC(=O)N([CH2])CS + [H]	4.080
methylsulfonyl	C#CCC(=O)N(C)CS(C)(=O)=O	C#CCC(=O)N([CH2])CS(C)(=O)=O + [H]	4.111
bromo	C#CCC(=O)N(C)CBr	C#CCC(=O)N([CH2])CBr + [H]	4.155

substituent	molecule	product	bond dissociation enthalpy (eV)
ethyl	CCCc1cccc(C2CC2)c1	CCCc1[c]c(C2CC2)ccc1 + [H]	4.849
chloromethyl	ClCCc1cccc(C2CC2)c1	ClCCc1[c]c(C2CC2)ccc1 + [H]	4.850
methyl	CCc1cccc(C2CC2)c1	CCc1[c]c(C2CC2)ccc1 + [H]	4.852
H	Cc1cccc(C2CC2)c1	Cc1[c]c(C2CC2)ccc1 + [H]	4.853
fluoromethyl	FCCc1cccc(C2CC2)c1	FCCc1[c]c(C2CC2)ccc1 + [H]	4.860
hydroxymethyl	OCCc1cccc(C2CC2)c1	OCCc1[c]c(C2CC2)ccc1 + [H]	4.863
4-methylphenyl	Cc1ccc(Cc2cccc(C3CC3)c2)cc1	Cc1ccc(Cc2[c]c(C3CC3)ccc2)cc1 + [H]	4.871
difluoromethyl	FC(F)Cc1cccc(C2CC2)c1	FC(F)Cc1[c]c(C2CC2)ccc1 + [H]	4.882